**Isomers (calculated, isolated molecules, 298.15 K, ±0.9 kJ/mol)**

C7H18N4OS

isomer: relative enthalpy (kJ/mol)
CC(C)O[C@]1(CN)N[C@@H](S)N[C@@H]1N: 0
CC(C)O[C@]1(CN)N[C@H](S)N[C@@H]1N: 1
CC(C)O[C@]1(CN)N[C@H](S)N[C@H]1N: 8
CC(C)O[C@]1(CN)N[C@@H](S)N[C@H]1N: 12

C10H11ClS

CS/C(C)=C\c1ccc(Cl)cc1: 0
CS/C(C)=C/c1ccc(Cl)cc1: 2

C8H12O4

CCCC(=O)/C=C(\O)CC(=O)O: 0
CCCC(=O)/C=C(/O)CC(=O)O: 24

C3H6N2O3S

CSC/C(=N\O)[N+](=O)[O-]: 0
CSC/C(=N/O)[N+](=O)[O-]: 4

C15H25NO

CC(=O)C1(/C=N/C2CCCCCCC2)CCC1: 0
CC(=O)C1(/C=N\C2CCCCCCC2)CCC1: 7

C14H14ClF3

C=C[C@H](Cl)C[C@H](C=C)c1ccc(C(F)(F)F)cc1: 0
C=C[C@H](Cl)C[C@@H](C=C)c1ccc(C(F)(F)F)cc1: 2

C5H7ClO3

O=C(O)[C@H]1CO[C@H](Cl)C1: 0
O=C(O)[C@H]1CO[C@@H](Cl)C1: 3

C13H13FO

C=C/C=C/O[C@H](C=C)c1ccc(F)cc1: 0
C=C/C=C\O[C@H](C=C)c1ccc(F)cc1: 3